Computed geometry and vibrations (gas phase, Å, at the energy minimum):

**O=CC[P@@H]C1CC1, C5H9OP**

Harmonic vibrations (cm^-1): 53, 86, 97, 170, 261, 294, 345, 488, 647, 673, 769, 788, 813, 853, 910, 918, 952, 969, 1059, 1074, 1087, 1089, 1133, 1190, 1203, 1204, 1225, 1328, 1418, 1448, 1474, 1508, 1763, 2377, 2922, 3064, 3136, 3143, 3147, 3172, 3232, 3244
Zero-point energy: 339.3 kJ/mol
Entropy at 298.15 K (vibrations below 60 cm^-1 counted as 60): 377.7 J/(mol K)
Rotational constants (GHz): 3.569, 1.448, 1.178

16
O=CC[P@@H]C1CC1
C -1.415 -1.740 -0.571
H 0.382 -1.817 -1.874
H -1.048 0.809 1.700
C -0.414 -1.176 -1.528
O 2.493 0.407 0.983
H -1.303 -2.767 -0.262
H 0.436 -1.174 0.508
H 1.105 1.770 -0.718
H -2.434 -1.392 -0.649
P -0.932 0.920 0.292
H -0.765 -0.450 -2.247
C 1.631 1.205 1.271
C 0.697 1.826 0.289
C -0.375 -0.761 -0.076
H 1.452 1.477 2.328
H 0.491 2.864 0.553

**O=CC[P@@H]Oc1ccccc1, C8H9O2P**

Harmonic vibrations (cm^-1): 30, 56, 75, 96, 135, 202, 278, 321, 419, 422, 479, 490, 550, 623, 650, 705, 735, 773, 780, 848, 871, 908, 932, 951, 987, 993, 1005, 1020, 1045, 1072, 1095, 1172, 1181, 1185, 1207, 1248, 1314, 1350, 1416, 1439, 1488, 1528, 1639, 1643, 1767, 2389, 2926, 3045, 3125, 3185, 3192, 3201, 3206, 3212
Zero-point energy: 398.4 kJ/mol
Entropy at 298.15 K (vibrations below 60 cm^-1 counted as 60): 432.6 J/(mol K)
Rotational constants (GHz): 1.811, 0.643, 0.514

20
O=CC[P@@H]Oc1ccccc1
H -3.517 1.019 1.482
C -0.237 1.852 1.654
H 0.253 -1.880 -2.753
H -2.703 -0.136 -0.562
O -0.211 -0.118 -1.421
C -0.678 0.492 -0.266
O 3.028 -0.175 -0.934
H 1.266 1.225 0.224
C -2.471 1.070 1.214
H -1.934 2.294 2.893
C 2.567 -1.191 -1.395
C -2.024 0.419 0.070
P -0.141 -1.768 -1.398
H 2.846 -1.525 -2.411
H 1.532 -1.823 0.367
H 0.458 2.408 2.267
C -1.581 1.787 2.007
C 1.557 -2.043 -0.699
H 1.769 -3.104 -0.853
C 0.225 1.200 0.515

**O=C[P@@H]CCO, C3H7O2P**

Harmonic vibrations (cm^-1): 102, 130, 133, 207, 250, 395, 439, 471, 630, 654, 744, 815, 854, 957, 972, 1028, 1114, 1158, 1249, 1323, 1378, 1386, 1432, 1454, 1520, 1709, 2418, 2916, 3014, 3044, 3088, 3103, 3814
Zero-point energy: 262.6 kJ/mol
Entropy at 298.15 K (vibrations below 60 cm^-1 counted as 60): 355.1 J/(mol K)
Rotational constants (GHz): 3.591, 2.498, 1.777

13
O=C[P@@H]CCO
H -1.188 -1.699 1.131
C 0.330 -0.186 1.061
H 0.174 -2.100 0.085
O -1.162 -0.876 -0.769
C 0.312 1.701 -1.016
P 1.510 0.703 -0.034
O -0.749 2.103 -0.591
C -0.485 -1.291 0.399
H -0.329 0.589 1.461
H 1.703 -0.260 -1.047
H 0.884 -0.599 1.905
H 0.660 1.996 -2.023
H -1.660 -0.080 -0.563

**O=C[P@@H]CCc1ccccc1, C9H11OP**

Harmonic vibrations (cm^-1): 12, 38, 72, 127, 166, 190, 237, 344, 368, 411, 444, 492, 561, 628, 635, 653, 678, 712, 761, 770, 818, 861, 915, 937, 956, 987, 988, 1006, 1014, 1020, 1051, 1096, 1160, 1175, 1200, 1222, 1236, 1308, 1335, 1356, 1376, 1382, 1449, 1486, 1502, 1534, 1632, 1654, 1711, 2420, 2893, 3036, 3047, 3092, 3110, 3166, 3169, 3186, 3195, 3207
Zero-point energy: 461.7 kJ/mol
Entropy at 298.15 K (vibrations below 60 cm^-1 counted as 60): 433.9 J/(mol K)
Rotational constants (GHz): 1.834, 0.570, 0.529

22
O=C[P@@H]CCc1ccccc1
H -0.538 1.475 -1.179
C 1.875 0.864 -0.750
H -0.463 3.685 0.320
O 1.352 3.251 1.077
H 2.816 1.387 -0.572
H -2.981 -0.770 1.537
H 1.435 0.703 1.351
C -2.248 -2.028 -0.039
H 2.039 0.210 -1.609
C -1.144 -2.365 -0.817
P 0.691 2.155 -1.314
C 0.065 -1.706 -0.633
C 0.193 -0.699 0.326
C 0.492 3.130 0.234
H 2.298 -0.669 0.682
H -1.225 -3.142 -1.563
H -0.830 0.400 1.853
C -0.917 -0.375 1.102
H -3.189 -2.540 -0.180
C -2.131 -1.034 0.924
H 0.920 -1.978 -1.240
C 1.492 0.043 0.487

**O=C[P@@H]CS, C2H5OPS**

Harmonic vibrations (cm^-1): 89, 157, 171, 262, 293, 435, 600, 646, 650, 757, 789, 879, 950, 987, 1193, 1232, 1382, 1426, 1712, 2422, 2715, 2913, 3070, 3128
Zero-point energy: 172.6 kJ/mol
Entropy at 298.15 K (vibrations below 60 cm^-1 counted as 60): 343.6 J/(mol K)
Rotational constants (GHz): 4.403, 2.253, 1.666

10
O=C[P@@H]CS
H -0.771 1.778 -0.179
H 1.269 -0.487 -2.221
H -0.786 -1.567 -0.833
C 1.086 -0.097 -1.203
H -0.928 -0.708 1.937
H 0.404 0.402 1.674
S -1.630 1.072 0.564
O 1.435 1.021 -0.897
C -0.414 -0.120 1.179
P 0.335 -1.294 -0.022

**O=[N+]([O-])C[P@@H]S, CH4NO2PS**

Harmonic vibrations (cm^-1): 22, 106, 164, 260, 298, 472, 499, 584, 702, 722, 779, 816, 897, 935, 996, 1206, 1266, 1394, 1440, 1601, 2426, 2665, 3098, 3182
Zero-point energy: 158.7 kJ/mol
Entropy at 298.15 K (vibrations below 60 cm^-1 counted as 60): 356.6 J/(mol K)
Rotational constants (GHz): 3.765, 1.631, 1.322

10
O=[N+]([O-])C[P@@H]S
S -1.736 1.275 -1.010
O 0.573 -0.614 1.845
C 0.798 -0.420 -0.451
H 0.522 -1.065 -1.278
H 0.480 1.795 0.487
H -2.035 0.649 0.138
H 1.864 -0.458 -0.244
O -0.919 -1.573 0.592
P 0.348 1.337 -0.840
N 0.105 -0.926 0.761